## Vibrations (computed, gas phase, harmonic)

### CSCN(C=O)Cc1cccs1, C8H11NOS2

Frequencies (harmonic, cm-1): 23, 25, 51, 59, 93, 146, 168, 216, 247, 272, 319, 340, 386, 457, 500, 573, 620, 688, 703, 714, 717, 760, 765, 847, 872, 875, 916, 920, 971, 977, 1019, 1031, 1061, 1100, 1179, 1188, 1236, 1279, 1305, 1333, 1364, 1368, 1405, 1429, 1454, 1463, 1474, 1482, 1486, 1486, 1582, 1746, 2985, 3042, 3051, 3072, 3097, 3142, 3148, 3154, 3207, 3227, 3255
Zero-point energy: 113.0 kcal/mol
Entropy at 298.15 K (vibrations below 60 cm^-1 counted as 60): 479.9 J/(mol K)
Rotational constants (GHz): 1.278, 0.439, 0.355

### COC(=O)c1ccc2ccccc2n1, C11H9NO2

Frequencies (harmonic, cm-1): 37, 74, 124, 148, 167, 176, 272, 298, 318, 380, 402, 482, 501, 510, 531, 603, 633, 645, 748, 782, 792, 806, 812, 864, 891, 904, 963, 979, 1003, 1005, 1011, 1034, 1126, 1158, 1163, 1171, 1185, 1226, 1231, 1276, 1324, 1362, 1377, 1413, 1462, 1480, 1497, 1504, 1507, 1546, 1609, 1640, 1666, 1771, 3065, 3147, 3178, 3183, 3184, 3191, 3204, 3214, 3228
Zero-point energy: 111.8 kcal/mol
Entropy at 298.15 K (vibrations below 60 cm^-1 counted as 60): 439.2 J/(mol K)
Rotational constants (GHz): 1.898, 0.399, 0.330

### C=C(/C=C/Cc1ccccc1)C(C)C, C14H18

Frequencies (harmonic, cm-1): 21, 32, 38, 86, 138, 167, 192, 226, 252, 259, 288, 308, 337, 364, 411, 416, 464, 495, 564, 603, 630, 643, 710, 714, 755, 758, 811, 859, 862, 909, 915, 927, 936, 944, 978, 989, 995, 1003, 1005, 1018, 1050, 1099, 1102, 1119, 1143, 1172, 1187, 1199, 1205, 1223, 1284, 1292, 1328, 1336, 1341, 1348, 1368, 1396, 1412, 1418, 1452, 1478, 1489, 1495, 1500, 1512, 1523, 1532, 1632, 1652, 1656, 1701, 3026, 3028, 3033, 3036, 3071, 3104, 3110, 3118, 3124, 3130, 3152, 3158, 3170, 3172, 3185, 3194, 3206, 3244
Zero-point energy: 175.7 kcal/mol
Entropy at 298.15 K (vibrations below 60 cm^-1 counted as 60): 492.3 J/(mol K)
Rotational constants (GHz): 1.527, 0.289, 0.270

### C=C(/C=C\Cc1ccccc1)C(C)C, C14H18

Frequencies (harmonic, cm-1): 16, 24, 49, 68, 101, 147, 206, 235, 269, 278, 299, 338, 342, 369, 410, 414, 474, 499, 540, 625, 628, 639, 711, 722, 759, 790, 802, 853, 859, 902, 923, 926, 932, 938, 965, 977, 987, 1000, 1004, 1019, 1050, 1062, 1100, 1120, 1140, 1171, 1181, 1198, 1201, 1230, 1247, 1264, 1317, 1334, 1336, 1363, 1382, 1403, 1417, 1438, 1456, 1482, 1489, 1496, 1500, 1510, 1521, 1532, 1633, 1653, 1678, 1688, 3003, 3028, 3035, 3035, 3090, 3102, 3109, 3116, 3118, 3126, 3153, 3156, 3168, 3170, 3184, 3194, 3206, 3243
Zero-point energy: 175.6 kcal/mol
Entropy at 298.15 K (vibrations below 60 cm^-1 counted as 60): 494.2 J/(mol K)
Rotational constants (GHz): 1.552, 0.311, 0.279

### CS(=O)(=O)[C@@H]1C(=O)N[C@@H]1CCl, C5H8ClNO3S

Frequencies (harmonic, cm-1): 55, 81, 94, 111, 128, 193, 210, 226, 274, 350, 365, 407, 442, 491, 521, 561, 643, 739, 761, 783, 815, 876, 940, 981, 987, 1016, 1025, 1132, 1147, 1182, 1202, 1212, 1245, 1290, 1320, 1357, 1376, 1392, 1418, 1458, 1467, 1493, 1862, 3055, 3079, 3110, 3124, 3165, 3173, 3189, 3625
Zero-point energy: 87.4 kcal/mol
Entropy at 298.15 K (vibrations below 60 cm^-1 counted as 60): 447.6 J/(mol K)
Rotational constants (GHz): 1.351, 0.601, 0.468

### CS(=O)(=O)[C@@H]1C(=O)N[C@H]1CCl, C5H8ClNO3S

Frequencies (harmonic, cm-1): 57, 62, 102, 113, 129, 196, 202, 222, 275, 328, 358, 411, 455, 491, 526, 576, 632, 724, 763, 780, 859, 876, 945, 985, 995, 1014, 1049, 1098, 1161, 1180, 1184, 1210, 1252, 1281, 1316, 1358, 1379, 1393, 1411, 1458, 1466, 1484, 1863, 3057, 3086, 3096, 3124, 3157, 3168, 3173, 3624
Zero-point energy: 87.4 kcal/mol
Entropy at 298.15 K (vibrations below 60 cm^-1 counted as 60): 449.9 J/(mol K)
Rotational constants (GHz): 1.475, 0.516, 0.428